# Geometry, calculated (isolated molecules, Å, at the energy minimum)

23
C6H11NO5
O 2.51 1.43 -0.53
H -0.89 0.31 1.88
C 2.39 0.41 0.10
H -3.59 -0.73 0.71
O -1.11 -1.76 -1.65
H -3.38 0.37 2.10
H 0.64 0.82 -2.08
H -1.26 -0.96 0.69
N -0.09 -1.10 -1.79
H -4.26 0.92 0.66
C 3.50 -0.49 0.56
H 4.45 -0.02 0.34
C -1.12 0.12 0.83
O 1.19 -0.10 0.47
H -1.14 0.70 -1.81
C -0.16 0.36 -1.51
H 3.41 -1.44 0.03
O 1.00 -1.56 -2.12
C -3.43 0.31 1.01
H 3.40 -0.68 1.62
C 0.04 0.60 -0.02
H 0.17 1.67 0.11
O -2.26 0.83 0.41

Structure: COC[C@H](C[N+](=O)[O-])OC(C)=O

21
C7H11NO2
H 0.34 -1.70 2.25
H 0.73 -2.03 -3.84
H 1.69 0.56 -0.34
C 0.09 -0.64 0.50
O 1.17 2.74 0.80
O 0.12 1.59 2.38
H -0.13 0.64 2.50
C 0.30 -1.31 -3.20
C 0.85 1.68 1.26
C -0.79 0.53 -1.60
H -1.70 0.92 -2.05
H 2.02 -0.10 1.26
H -0.11 1.38 -1.50
C -1.12 -0.04 -0.22
C -0.19 -0.46 -2.49
C 1.25 0.35 0.63
H 0.44 -1.49 -0.09
N -0.33 -1.05 1.85
H -1.54 0.76 0.40
H -1.88 -0.81 -0.32
H -1.22 -1.52 1.82

Structure: C#CCC[C@H](N)CC(=O)O